Bonds broken and formed, computed (isolated molecules, 298.15 K, bond dissociation enthalpies in kJ/mol, from a machine-learned potential, ±2 kJ/mol):

O=COB(O)n1nncc1SCCSc1ccccn1 + Cl -> O=COB(O)n1nncc1SCC(Cl)Sc1ccccn1 + [H][H]; broken C-H in O=COB(O)n1nncc1SCCSc1ccccn1 390.6, Cl-H in Cl 431.1; formed C-Cl in O=COB(O)n1nncc1SCC(Cl)Sc1ccccn1 310.6, H-H in [H][H] 435.4; ΔH 821.7 - 746.0 = 75.7 kJ/mol

CP(C)CN=C=O + C -> CN=C=O + CP(C)C; broken N-C in CP(C)CN=C=O 356.9, C-H in C 438.0; formed N-C in CN=C=O 378.7, C-H in CP(C)C 407.7; ΔH 794.9 - 786.4 = 8.5 kJ/mol